Calculated reaction enthalpies from bond strengths (isolated molecules, 298.15 K, bond dissociation enthalpies in kJ/mol, machine-learned potential, ±3 kJ/mol)

CC(=O)CC=CC(=O)Cc1ccccc1 + hydrogen sulfide, S → CC(=O)S + CC=CC(=O)Cc1ccccc1; broken C-C in CC(=O)CC=CC(=O)Cc1ccccc1 275.9, S-H in hydrogen sulfide, S 380.5; formed C-S in CC(=O)S 310.1, C-H in CC=CC(=O)Cc1ccccc1 354.0; ΔH 656.4 - 664.1 = -7.7 kJ/mol

CC(=O)OCNC(=O)c1cccc(CO)c1 + hydrogen bromide, Br → O=C(NCBr)c1cccc(CO)c1 + acetic acid, CC(=O)O; broken C-O in CC(=O)OCNC(=O)c1cccc(CO)c1 359.0, Br-H in hydrogen bromide, Br 364.7; formed C-Br in O=C(NCBr)c1cccc(CO)c1 267.0, O-H in acetic acid, CC(=O)O 457.3; ΔH 723.7 - 724.3 = -0.6 kJ/mol

CC=CC(=O)CC(C)C + hydrogen chloride, Cl → CC=CC(=O)CCl + propane, CCC; broken C-C in CC=CC(=O)CC(C)C 343.5, Cl-H in hydrogen chloride, Cl 431.1; formed C-Cl in CC=CC(=O)CCl 316.6, C-H in propane, CCC 411.8; ΔH 774.6 - 728.4 = 46.2 kJ/mol

CC(C)(C)C1CC(CN)OC1=O + chlorine, ClCl → chloromethane, CCl + CC(C)(Cl)C1CC(CN)OC1=O; broken C-C in CC(C)(C)C1CC(CN)OC1=O 365.1, Cl-Cl in chlorine, ClCl 242.0; formed C-Cl in chloromethane, CCl 349.7, C-Cl in CC(C)(Cl)C1CC(CN)OC1=O 352.3; ΔH 607.1 - 702.0 = -94.9 kJ/mol